**Calculated effects of one substituent (isolated molecules, 298.15 K, ±0.5 kcal/mol)**

Deprotonation enthalpy:

substituent	molecule	product	deprotonation enthalpy (kcal/mol)
methylsulfonyl	CN(C)CC(=O)OC(=O)CS(C)(=O)=O	CN(C)CC(=O)OC(=O)[CH-]S(C)(=O)=O	331.4
trifluoromethoxy	CN(C)CC(=O)OC(=O)COC(F)(F)F	CN(C)CC(=O)OC(=O)[CH-]OC(F)(F)F	341.9
2-furyl	CN(C)CC(=O)OC(=O)Cc1ccco1	CN(C)CC(=O)OC(=O)[CH-]c1ccco1	342.9
H	CC(=O)OC(=O)CN(C)C	[CH2-]C(=O)OC(=O)CN(C)C	354.5
tert-butyl	CN(C)CC(=O)OC(=O)CC(C)(C)C	CN(C)CC(=O)OC(=O)[CH-]C(C)(C)C	355.1
amino	CN(C)CC(=O)OC(=O)CN	CN(C)CC(=O)OC(=O)[CH-]N	357.2

Proton affinity:

substituent	molecule	product	proton affinity (kcal/mol)
trifluoromethyl	COP(=O)(O)OCC(F)(F)F	C[OH+]P(=O)(O)OCC(F)(F)F	177.2
H	COP(=O)(O)OC	COP(=O)(O)[OH+]C	178.9
chloro	COP(=O)(O)OCCl	C[OH+]P(=O)(O)OCCl	179.2
difluoromethyl	COP(=O)(O)OCC(F)F	C[OH+]P(=O)(O)OCC(F)F	181.7
isopropyl	COP(=O)(O)OCC(C)C	C[OH+]P(=O)(O)OCC(C)C	182.2
hydroxy	COP(=O)(O)OCO	C[OH+]P(=O)(O)OCO	182.5
fluoromethyl	COP(=O)(O)OCCF	C[OH+]P(=O)(O)OCCF	187.7
2-thienyl	COP(=O)(O)OCc1cccs1	C[OH+]P(=O)(O)OCc1cccs1	188.1
methylthio	COP(=O)(O)OCSC	C[OH+]P(=O)(O)OCSC	188.6
2-furyl	COP(=O)(O)OCc1ccco1	C[OH+]P(=O)(O)OCc1ccco1	191.0
hydroxymethyl	COP(=O)(O)OCCO	C[OH+]P(=O)(O)OCCO	193.8
4-aminophenyl	COP(=O)(O)OCc1ccc(N)cc1	C[OH+]P(=O)(O)OCc1ccc(N)cc1	193.8